Computed positions (Å), relaxed positions (Å), forces (eV/Å, ±0.009) and work on the way back, half of force times distance (eV), distorted molecules. Atoms in the order of the SMILES, hydrogens last

FC(F)[C@H]1C=C[C@@H](CCl)C=C1:

atom x y z x0 y0 z0 Fx Fy Fz work
F1 -3.26 0.97 -0.06 -3.26 0.87 0.02 -0.83 0.43 0.37 -0.01
C2 -2.04 1.44 0.18 -1.98 1.33 0.17 4.27 -1.89 0.36 0.23
F3 -1.95 2.78 0.08 -2.03 2.68 -0.01 -0.79 0.43 -0.40 0.03
C4 -1.05 0.75 -0.89 -1.08 0.71 -0.87 -1.18 -0.62 -1.59 0.01
C5 0.39 1.29 -0.78 0.30 1.29 -0.77 -5.29 -1.94 -0.14 0.24
C6 1.29 0.49 -0.36 1.37 0.57 -0.42 6.77 0.92 0.64 0.29
C7 1.35 -0.94 -0.04 1.32 -0.89 -0.10 -1.41 1.52 0.91 0.03
C8 1.86 -1.23 1.37 1.78 -1.16 1.34 -3.99 5.37 -1.16 0.36
Cl9 0.68 -0.37 2.52 0.70 -0.41 2.54 0.63 -0.55 -0.12 0.02
C10 0.04 -1.49 -0.36 -0.02 -1.49 -0.37 -3.57 0.51 -1.47 0.11
C11 -1.08 -0.80 -0.79 -1.09 -0.79 -0.72 3.72 2.02 2.04 0.06
H12 -1.60 1.20 1.23 -1.66 1.13 1.19 -1.44 0.03 -1.52 0.07
H13 -1.52 0.89 -1.98 -1.53 0.98 -1.84 0.89 0.47 2.15 0.17
H14 0.45 2.29 -0.90 0.40 2.34 -0.98 0.84 2.76 -0.53 0.07
H15 2.37 1.01 -0.32 2.33 1.06 -0.35 -2.03 -1.07 0.24 0.01
H16 2.11 -1.38 -0.59 2.07 -1.40 -0.72 1.53 -1.06 -1.80 0.10
H17 2.73 -0.72 1.52 2.77 -0.75 1.51 2.63 0.47 0.61 0.04
H18 1.69 -2.18 1.51 1.78 -2.23 1.54 0.13 -5.28 1.44 0.16
H19 -0.15 -2.52 -0.42 -0.10 -2.57 -0.27 0.33 -1.52 0.39 0.08
H20 -2.01 -1.24 -0.92 -2.04 -1.29 -0.89 -1.19 -1.00 -0.42 0.04

Sum of the work: 2.11 eV. Energy above the relaxed shape: 2.16 eV

C[S@@](=O)[C@H]1CC[C@H]1c1cccs1:

atom x y z x0 y0 z0 Fx Fy Fz work
C1 -0.39 -2.31 0.73 -0.39 -2.31 0.73 0.04 -0.04 0.01 0.00
S2 0.92 -1.95 -0.45 0.92 -1.95 -0.45 -0.03 0.04 -0.06 0.00
O3 0.29 -1.54 -1.73 0.29 -1.54 -1.73 0.02 -0.04 0.05 0.00
C4 1.63 -0.49 0.33 1.63 -0.49 0.33 -0.13 -0.30 -0.04 0.00
C5 2.66 0.15 -0.64 2.66 0.15 -0.64 2.04 -0.30 1.83 0.00
C6 1.77 1.31 -0.74 1.60 1.21 -1.00 -5.15 -2.96 -7.86 1.61
C7 0.85 0.86 0.30 0.85 0.86 0.30 0.33 0.29 2.75 0.00
C8 -0.64 0.94 0.35 -0.64 0.94 0.35 0.05 0.22 -0.48 0.00
C9 -1.55 0.75 -0.65 -1.55 0.75 -0.65 0.00 -0.01 0.00 0.00
C10 -2.90 0.85 -0.20 -2.90 0.85 -0.20 -0.02 0.00 -0.02 0.00
C11 -2.98 1.12 1.14 -2.98 1.12 1.14 0.06 -0.01 -0.01 0.00
S12 -1.43 1.25 1.84 -1.43 1.25 1.84 0.05 0.02 0.02 0.00
H13 -0.86 -3.22 0.39 -0.86 -3.22 0.39 0.01 0.02 0.01 0.00
H14 -1.11 -1.49 0.75 -1.11 -1.49 0.75 -0.02 0.01 0.00 0.00
H15 0.06 -2.46 1.71 0.06 -2.46 1.71 -0.01 0.00 -0.01 0.00
H16 1.99 -0.83 1.30 1.99 -0.83 1.30 -0.02 0.02 -0.03 0.00
H17 3.02 -0.49 -1.45 3.02 -0.49 -1.45 -0.27 0.44 -0.30 0.00
H18 3.50 0.56 -0.09 3.50 0.56 -0.09 0.69 -0.86 0.36 0.00
H19 1.94 2.24 -1.11 1.94 2.24 -1.11 1.05 2.66 0.06 0.00
H20 1.03 0.91 -1.87 1.03 0.91 -1.87 1.77 1.15 2.60 0.00
H21 1.26 1.46 1.12 1.26 1.46 1.12 -0.49 -0.36 1.12 0.00
H22 -1.27 0.50 -1.66 -1.27 0.50 -1.66 0.03 0.02 -0.01 0.00
H23 -3.76 0.74 -0.84 -3.76 0.74 -0.84 0.02 0.00 0.01 0.00
H24 -3.87 1.25 1.74 -3.87 1.25 1.74 0.00 -0.01 0.01 0.00

Sum of the work: 1.61 eV. Energy above the relaxed shape: 2.02 eV

COCC(Br)=C=O:

atom x y z x0 y0 z0 Fx Fy Fz work
C1 1.43 0.41 0.79 1.43 0.41 0.79 1.78 1.51 0.61 0.00
O2 0.29 1.23 0.61 0.29 1.23 0.61 0.13 0.05 0.03 0.00
C3 -0.87 0.49 0.35 -0.87 0.49 0.35 -0.01 -0.03 -0.02 0.00
C4 -0.85 -0.23 -0.97 -0.85 -0.23 -0.97 0.00 -0.01 -0.01 0.00
Br5 -0.76 0.76 -2.57 -0.76 0.76 -2.57 0.00 -0.01 0.01 0.00
C6 -0.84 -1.54 -1.08 -0.84 -1.54 -1.08 0.00 -0.02 -0.01 0.00
O7 -0.85 -2.69 -1.18 -0.85 -2.69 -1.18 0.00 0.03 0.00 0.00
H8 1.68 -0.14 -0.12 1.68 -0.14 -0.12 0.08 0.06 -0.01 0.00
H9 1.27 -0.31 1.60 1.27 -0.31 1.60 0.06 0.07 0.03 0.00
H10 2.34 1.13 1.08 2.25 1.06 1.06 -2.04 -1.64 -0.66 0.16
H11 -1.06 -0.25 1.14 -1.06 -0.25 1.14 -0.01 0.00 0.01 0.00
H12 -1.69 1.22 0.36 -1.69 1.22 0.36 0.02 -0.01 0.01 0.00

Sum of the work: 0.16 eV. Energy above the relaxed shape: 0.16 eV

C[C@@H]1CCC=C[C@H]1CC(=O)O:

atom x y z x0 y0 z0 Fx Fy Fz work
C1 0.35 -1.67 -1.64 0.35 -1.67 -1.64 0.01 -0.30 0.83 0.00
C2 -0.30 -1.06 -0.37 -0.31 -1.01 -0.44 -0.92 3.32 -4.80 0.26
C3 -1.82 -0.91 -0.65 -1.82 -0.91 -0.65 0.39 -0.42 0.60 0.00
C4 -2.53 -0.39 0.59 -2.53 -0.39 0.59 -0.10 0.01 0.00 0.00
C5 -1.84 0.83 1.13 -1.84 0.83 1.13 0.01 -0.01 -0.02 0.00
C6 -0.61 1.18 0.77 -0.61 1.18 0.77 0.02 0.03 0.00 0.00
C7 0.27 0.38 -0.15 0.27 0.38 -0.15 0.01 -0.64 0.55 0.00
C8 1.67 0.27 0.45 1.67 0.27 0.45 0.04 0.10 0.02 0.00
C9 2.42 1.57 0.48 2.42 1.57 0.48 0.05 -0.01 0.03 0.00
O10 2.13 2.57 -0.13 2.13 2.57 -0.13 -0.01 0.00 -0.01 0.00
O11 3.51 1.50 1.27 3.51 1.50 1.27 0.00 0.00 -0.01 0.00
H12 1.43 -1.77 -1.52 1.43 -1.77 -1.52 0.02 -0.05 -0.08 0.00
H13 -0.05 -2.67 -1.81 -0.05 -2.67 -1.81 0.05 -0.04 -0.08 0.00
H14 0.17 -1.07 -2.54 0.17 -1.07 -2.54 -0.13 0.13 0.22 0.00
H15 -0.14 -1.64 0.45 -0.14 -1.64 0.45 0.53 -1.91 2.70 0.00
H16 -2.21 -1.89 -0.94 -2.21 -1.89 -0.94 -0.09 -0.01 -0.01 0.00
H17 -2.00 -0.23 -1.49 -2.00 -0.23 -1.49 0.29 -0.03 0.07 0.00
H18 -3.57 -0.16 0.36 -3.57 -0.16 0.36 -0.04 0.02 0.02 0.00
H19 -2.55 -1.17 1.36 -2.55 -1.17 1.36 -0.01 0.00 -0.01 0.00
H20 -2.39 1.45 1.82 -2.39 1.45 1.82 -0.01 0.00 0.01 0.00
H21 -0.18 2.10 1.16 -0.18 2.10 1.16 -0.01 0.02 0.01 0.00
H22 0.37 0.92 -1.10 0.37 0.92 -1.10 -0.10 -0.25 -0.05 0.00
H23 1.63 -0.13 1.47 1.63 -0.13 1.47 0.00 0.01 -0.01 0.00
H24 2.30 -0.42 -0.12 2.30 -0.42 -0.12 -0.01 0.01 0.00 0.00
H25 3.94 2.36 1.21 3.94 2.36 1.21 0.00 0.01 0.00 0.00

Sum of the work: 0.26 eV. Energy above the relaxed shape: 0.25 eV